Conformers, calculated (isolated molecules, atoms numbered as in the SMILES, hydrogens last, machine-learned potential, ±0.1 kcal/mol)

COC/C=C/C(=O)OCOC

{"conformer": "1", "shape": "C1-O2-C3-C4 180°; O2-C3-C4-C5 0°; C4-C5-C6-O7 1°; C5-C6-O8-C9 -180°; C6-O8-C9-O10 180°", "energy_above_the_lowest_kcal_per_mol": 0.00}
{"conformer": "2", "shape": "C1-O2-C3-C4 179°; O2-C3-C4-C5 -1°; C4-C5-C6-O7 177°; C5-C6-O8-C9 180°; C6-O8-C9-O10 177°", "energy_above_the_lowest_kcal_per_mol": 0.63}
{"conformer": "3", "shape": "C1-O2-C3-C4 83°; O2-C3-C4-C5 8°; C4-C5-C6-O7 1°; C5-C6-O8-C9 179°; C6-O8-C9-O10 -179°", "energy_above_the_lowest_kcal_per_mol": 0.75}
{"conformer": "4", "shape": "C1-O2-C3-C4 69°; O2-C3-C4-C5 -131°; C4-C5-C6-O7 -1°; C5-C6-O8-C9 176°; C6-O8-C9-O10 -87°", "energy_above_the_lowest_kcal_per_mol": 0.85}
{"conformer": "5", "shape": "C1-O2-C3-C4 70°; O2-C3-C4-C5 -129°; C4-C5-C6-O7 178°; C5-C6-O8-C9 179°; C6-O8-C9-O10 -102°", "energy_above_the_lowest_kcal_per_mol": 0.88}

COC/C=C\C(=O)OCc1ccccc1

{"conformer": "1", "shape": "C1-O2-C3-C4 180°; O2-C3-C4-C5 179°; C4-C5-C6-O7 0°; C5-C6-O8-C9 -180°; C6-O8-C9-C10 178°", "energy_above_the_lowest_kcal_per_mol": 0.00}
{"conformer": "2", "shape": "C1-O2-C3-C4 180°; O2-C3-C4-C5 -177°; C4-C5-C6-O7 -2°; C5-C6-O8-C9 -179°; C6-O8-C9-C10 179°", "energy_above_the_lowest_kcal_per_mol": 0.07}
{"conformer": "3", "shape": "C1-O2-C3-C4 77°; O2-C3-C4-C5 -171°; C4-C5-C6-O7 -2°; C5-C6-O8-C9 178°; C6-O8-C9-C10 -83°", "energy_above_the_lowest_kcal_per_mol": 0.55}
{"conformer": "4", "shape": "C1-O2-C3-C4 -179°; O2-C3-C4-C5 177°; C4-C5-C6-O7 -176°; C5-C6-O8-C9 -180°; C6-O8-C9-C10 -180°", "energy_above_the_lowest_kcal_per_mol": 0.94}
{"conformer": "5", "shape": "C1-O2-C3-C4 -75°; O2-C3-C4-C5 163°; C4-C5-C6-O7 8°; C5-C6-O8-C9 -180°; C6-O8-C9-C10 -179°", "energy_above_the_lowest_kcal_per_mol": 1.10}

COCCOC(=O)/C=C/C(F)(F)F

{"conformer": "1", "shape": "C1-O2-C3-C4 178°; O2-C3-C4-O5 -66°; C3-C4-O5-C6 -81°; C4-O5-C6-O7 0°; O5-C6-C8-C9 -179°", "energy_above_the_lowest_kcal_per_mol": 0.00}
{"conformer": "2", "shape": "C1-O2-C3-C4 -179°; O2-C3-C4-O5 70°; C3-C4-O5-C6 -178°; C4-O5-C6-O7 -1°; O5-C6-C8-C9 180°", "energy_above_the_lowest_kcal_per_mol": 0.13}
{"conformer": "3", "shape": "C1-O2-C3-C4 77°; O2-C3-C4-O5 61°; C3-C4-O5-C6 -99°; C4-O5-C6-O7 -6°; O5-C6-C8-C9 180°", "energy_above_the_lowest_kcal_per_mol": 0.22}
{"conformer": "4", "shape": "C1-O2-C3-C4 177°; O2-C3-C4-O5 -66°; C3-C4-O5-C6 -81°; C4-O5-C6-O7 -1°; O5-C6-C8-C9 -3°", "energy_above_the_lowest_kcal_per_mol": 0.42}
{"conformer": "5", "shape": "C1-O2-C3-C4 -179°; O2-C3-C4-O5 69°; C3-C4-O5-C6 -180°; C4-O5-C6-O7 -2°; O5-C6-C8-C9 -5°", "energy_above_the_lowest_kcal_per_mol": 0.56}